Computed geometry (gas phase, Å, at the energy minimum):

32
C10H20O2
C -1.0723 0.9719 0.8585
C 0.5774 0.1406 -0.8545
C -2.1948 0.5448 1.8089
H 2.4268 -2.7431 -2.8885
C 2.2597 -0.7227 -2.2440
H 1.0607 -1.7930 1.1050
C -1.7148 1.7505 -0.2961
O 1.4208 -0.9661 -1.2232
H -0.0330 0.4004 -1.7173
C 0.6418 -0.8424 1.4285
H 0.1925 1.5054 2.5574
C -0.2774 -0.2786 0.3396
H -2.3740 2.5182 0.1111
C -1.2223 -1.3962 -0.1133
H -2.6462 1.4323 2.2540
H -2.3164 1.1080 -0.9389
H 0.7082 2.2392 1.0371
H 3.7887 -1.6954 -3.3492
H 1.4719 -0.1705 1.6443
H -0.7190 2.8426 1.8676
H -0.6489 -2.1804 -0.6052
O 2.3253 0.3360 -2.8149
H -1.7363 -1.8435 0.7358
H -1.8272 -0.0809 2.6222
C 3.0814 -1.9366 -2.5643
H 0.0936 -1.0151 2.3538
H -1.9738 -1.0371 -0.8166
H -0.9719 2.2541 -0.9141
C -0.1605 1.9384 1.6227
H 1.2144 0.9928 -0.6209
H 3.6059 -2.2742 -1.6732
H -2.9806 0.0004 1.2875
SMILES: CC(=O)OCC(C)(C)C(C)(C)C

22
C8H9FO3S
C -1.3709 -1.9148 1.0545
C 0.0178 -1.0273 -1.1943
F -3.0900 -2.6507 -0.3595
O 1.7431 1.1629 0.8100
H -0.9460 3.1433 -0.3598
H 0.5509 -0.6609 -2.0607
H 2.4145 -0.0797 -0.7085
C 1.8900 -0.1672 0.2387
O 1.7502 3.5245 0.4135
C -1.8922 -2.0650 -0.2199
H 0.2980 -1.1831 2.1769
C -1.2232 -1.6362 -1.3511
H -1.6699 -1.7750 -2.3241
H 2.5214 -0.6748 0.9623
C 0.5736 -0.8609 0.0721
C -0.1284 -1.3111 1.1907
S 1.2056 2.3283 -0.1195
H -0.9419 1.3707 -0.1228
C -0.5229 2.3172 0.2057
O 1.4204 1.9621 -1.4820
H -1.9296 -2.2704 1.9071
H -0.6704 2.4683 1.2705
SMILES: CS(=O)(=O)OCc1ccc(F)cc1

16
C5H6BNO3
H 2.5332 2.0605 -1.7945
C 1.4118 1.8927 0.1671
N -0.6121 -0.1470 0.6001
H 1.3403 2.0064 2.2735
H -0.1639 2.4234 1.4425
O -2.3308 -1.0813 -1.4483
O -0.8317 -2.8721 -1.8208
O 0.3745 -0.2756 2.6716
B -1.1885 -1.7466 -1.1600
C 2.0073 1.9757 -0.8763
H 0.7019 -1.6929 0.2461
H -2.4160 -0.3081 -0.8807
C 0.6984 1.7542 1.4329
H -1.4742 -3.1257 -2.4872
C -0.2381 -1.2035 -0.0193
C 0.1879 0.3402 1.6536
SMILES: C#CCC(=O)/N=C/B(O)O

16
C5H6BNO3
B 1.3944 -1.7716 0.5858
O 2.2797 -2.2171 1.5127
C -0.1374 0.4352 -0.8279
H 1.9302 -2.9560 2.0166
H -0.3333 2.5187 -1.0856
C -0.6283 1.7819 -0.3363
C -2.0630 1.8293 -0.1013
H 3.0032 -0.4952 -0.4510
C -3.2487 1.8727 0.0981
O 0.1903 -2.3584 0.4393
H -0.0717 2.0360 0.5676
H -0.3392 -1.9586 -0.2641
C 1.9250 -0.5587 -0.3055
H -4.2959 1.9067 0.2672
N 1.2599 0.3761 -0.8751
O -0.8653 -0.4411 -1.2406
SMILES: C#CCC(=O)/N=C\B(O)O